Distorted molecules: calculated positions (Å), relaxed positions (Å), forces (eV/Å, ±0.009) and work on the way back, half of force times distance (eV); atoms in the order of the SMILES, hydrogens last

FC(F)(F)/C=C/CCl:

| atom | x (Å) | y (Å) | z (Å) | x0 (Å) | y0 (Å) | z0 (Å) | Fx (eV/Å) | Fy (eV/Å) | Fz (eV/Å) | work (eV) |
| --- | --- | --- | --- | --- | --- | --- | --- | --- | --- | --- |
| F1 | -0.97 | -1.78 | -2.11 | -0.81 | -1.80 | -2.01 | 0.64 | 0.21 | 2.83 | 0.19 |
| C2 | -0.17 | -0.57 | -1.60 | -0.10 | -0.69 | -1.79 | 6.13 | -12.95 | -20.14 | 2.90 |
| F3 | -0.32 | 0.00 | -2.70 | -0.39 | 0.16 | -2.79 | -1.98 | 5.96 | -3.64 | 0.71 |
| F4 | 1.18 | -1.01 | -1.93 | 1.19 | -1.01 | -1.90 | -0.55 | -0.37 | 2.85 | 0.04 |
| C5 | -0.44 | -0.15 | -0.54 | -0.44 | -0.08 | -0.47 | -8.95 | 8.39 | 19.74 | 0.98 |
| C6 | 0.35 | 0.18 | 0.46 | 0.46 | 0.08 | 0.48 | 5.56 | -0.90 | 0.87 | 0.36 |
| C7 | 0.06 | 0.84 | 1.87 | 0.22 | 0.67 | 1.83 | -1.11 | -9.25 | -5.40 | 0.81 |
| Cl8 | -1.45 | 1.22 | 2.09 | -1.46 | 1.16 | 2.12 | -5.51 | 1.80 | 1.23 | -0.01 |
| H9 | -1.63 | 0.13 | -0.19 | -1.48 | 0.21 | -0.35 | 3.16 | -0.87 | -1.74 | 0.34 |
| H10 | 1.64 | -0.22 | 0.27 | 1.49 | -0.22 | 0.30 | -4.03 | 1.61 | 0.83 | 0.31 |
| H11 | 0.75 | 1.40 | 2.02 | 0.84 | 1.56 | 1.97 | 7.17 | 8.15 | 1.21 | 0.94 |
| H12 | 0.48 | 0.09 | 2.47 | 0.48 | -0.04 | 2.61 | -0.54 | -1.77 | 1.36 | 0.21 |

Sum of the work: 7.80 eV. Energy above the relaxed shape: 7.29 eV

C#CC/C=C(\O)CC(=C)C:

| atom | x (Å) | y (Å) | z (Å) | x0 (Å) | y0 (Å) | z0 (Å) | Fx (eV/Å) | Fy (eV/Å) | Fz (eV/Å) | work (eV) |
| --- | --- | --- | --- | --- | --- | --- | --- | --- | --- | --- |
| C1 | -1.72 | 3.32 | -2.22 | -1.72 | 3.32 | -2.22 | -0.05 | 0.02 | -0.04 | 0.00 |
| C2 | -0.77 | 3.02 | -1.53 | -0.77 | 3.02 | -1.53 | 0.06 | -0.02 | 0.05 | 0.00 |
| C3 | 0.36 | 2.66 | -0.68 | 0.36 | 2.66 | -0.68 | -0.03 | 0.01 | -0.01 | 0.00 |
| C4 | -0.01 | 1.59 | 0.32 | -0.01 | 1.59 | 0.32 | 0.01 | 0.00 | -0.02 | 0.00 |
| C5 | 0.65 | 0.44 | 0.45 | 0.65 | 0.44 | 0.45 | 0.02 | 0.00 | -0.02 | 0.00 |
| O6 | 1.75 | 0.18 | -0.32 | 1.75 | 0.18 | -0.32 | -0.04 | 0.03 | 0.01 | 0.00 |
| C7 | 0.29 | -0.64 | 1.43 | 0.29 | -0.64 | 1.43 | -0.02 | 0.03 | -0.01 | 0.00 |
| C8 | 0.11 | -1.96 | 0.72 | 0.11 | -1.96 | 0.72 | 0.37 | 0.13 | 0.35 | 0.00 |
| C9 | 1.01 | -2.94 | 0.86 | 1.01 | -2.94 | 0.86 | 3.11 | 0.50 | 2.51 | 0.00 |
| C10 | -1.08 | -2.07 | -0.18 | -1.08 | -2.07 | -0.18 | -0.03 | -0.10 | -0.06 | 0.00 |
| H11 | -2.54 | 3.58 | -2.84 | -2.54 | 3.58 | -2.84 | 0.00 | 0.00 | 0.00 | 0.00 |
| H12 | 0.71 | 3.55 | -0.16 | 0.71 | 3.55 | -0.16 | 0.01 | 0.00 | 0.01 | 0.00 |
| H13 | 1.19 | 2.31 | -1.29 | 1.19 | 2.31 | -1.29 | 0.01 | -0.01 | -0.01 | 0.00 |
| H14 | -0.86 | 1.77 | 0.96 | -0.86 | 1.77 | 0.96 | -0.01 | 0.00 | 0.01 | 0.00 |
| H15 | 1.93 | -0.76 | -0.27 | 1.93 | -0.76 | -0.27 | 0.02 | -0.03 | 0.02 | 0.00 |
| H16 | 1.08 | -0.73 | 2.17 | 1.08 | -0.73 | 2.17 | 0.00 | -0.03 | -0.02 | 0.00 |
| H17 | -0.63 | -0.35 | 1.94 | -0.63 | -0.35 | 1.94 | -0.02 | 0.01 | -0.01 | 0.00 |
| H18 | 2.11 | -2.80 | 1.73 | 1.85 | -2.84 | 1.53 | -3.70 | -0.45 | -2.92 | 0.78 |
| H19 | 0.90 | -3.88 | 0.33 | 0.90 | -3.88 | 0.33 | 0.25 | -0.10 | 0.13 | 0.00 |
| H20 | -1.09 | -3.02 | -0.71 | -1.09 | -3.02 | -0.71 | -0.01 | 0.01 | 0.00 | 0.00 |
| H21 | -1.09 | -1.26 | -0.91 | -1.09 | -1.26 | -0.91 | 0.03 | 0.00 | 0.01 | 0.00 |
| H22 | -2.00 | -1.99 | 0.40 | -2.00 | -1.99 | 0.40 | 0.03 | -0.01 | 0.00 | 0.00 |

Sum of the work: 0.78 eV. Energy above the relaxed shape: 1.04 eV

N#CCNC(=O)NC1CC1:

| atom | x (Å) | y (Å) | z (Å) | x0 (Å) | y0 (Å) | z0 (Å) | Fx (eV/Å) | Fy (eV/Å) | Fz (eV/Å) | work (eV) |
| --- | --- | --- | --- | --- | --- | --- | --- | --- | --- | --- |
| N1 | -2.42 | 2.45 | 1.90 | -2.47 | 2.45 | 1.88 | -6.25 | 3.41 | -1.28 | 0.17 |
| C2 | -1.48 | 1.92 | 2.09 | -1.46 | 1.93 | 2.11 | 7.01 | -3.57 | 1.42 | 0.07 |
| C3 | -0.18 | 1.20 | 2.35 | -0.20 | 1.22 | 2.37 | -0.09 | 1.59 | 0.39 | 0.02 |
| N4 | 0.20 | 0.35 | 1.27 | 0.20 | 0.38 | 1.28 | 0.60 | 0.41 | 0.06 | 0.01 |
| C5 | 1.03 | 0.91 | 0.29 | 1.02 | 0.92 | 0.30 | -0.58 | 0.09 | 1.10 | 0.01 |
| O6 | 1.62 | 1.96 | 0.48 | 1.63 | 1.96 | 0.47 | 0.02 | -0.24 | -0.25 | 0.00 |
| N7 | 1.11 | 0.17 | -0.84 | 1.09 | 0.19 | -0.85 | 0.93 | 0.66 | -0.94 | 0.00 |
| C8 | 0.62 | -1.14 | -0.97 | 0.60 | -1.14 | -1.00 | -1.33 | -1.44 | -1.39 | 0.03 |
| C9 | 0.11 | -1.54 | -2.41 | 0.10 | -1.53 | -2.35 | -0.75 | 0.77 | 4.50 | 0.14 |
| C10 | -0.89 | -1.33 | -1.21 | -0.88 | -1.32 | -1.23 | 1.83 | 1.83 | -1.67 | 0.04 |
| H11 | 0.62 | 1.95 | 2.56 | 0.60 | 1.95 | 2.53 | -0.81 | -0.66 | -0.58 | 0.02 |
| H12 | -0.30 | 0.68 | 3.29 | -0.32 | 0.63 | 3.28 | -0.09 | -0.57 | 0.16 | 0.01 |
| H13 | -0.48 | -0.33 | 0.99 | -0.45 | -0.33 | 0.98 | -0.06 | -0.23 | -0.27 | 0.00 |
| H14 | 1.87 | 0.47 | -1.45 | 1.84 | 0.49 | -1.45 | -0.40 | -0.12 | 0.27 | 0.00 |
| H15 | 1.15 | -1.92 | -0.41 | 1.10 | -1.91 | -0.42 | -0.34 | 0.31 | -0.24 | 0.01 |
| H16 | 0.30 | -2.54 | -2.66 | 0.29 | -2.54 | -2.68 | 0.23 | -1.06 | -0.69 | 0.01 |
| H17 | 0.14 | -0.75 | -3.09 | 0.14 | -0.77 | -3.12 | 0.07 | 0.85 | -1.23 | 0.01 |
| H18 | -1.53 | -0.42 | -1.25 | -1.48 | -0.42 | -1.27 | 0.64 | -0.58 | 0.01 | 0.02 |
| H19 | -1.35 | -2.17 | -0.81 | -1.36 | -2.19 | -0.81 | -0.63 | -1.43 | 0.62 | 0.02 |

Sum of the work: 0.58 eV. Energy above the relaxed shape: 0.56 eV

C#CC[C@@H]1C(=O)NC(=O)[C@@H]1CF:

| atom | x (Å) | y (Å) | z (Å) | x0 (Å) | y0 (Å) | z0 (Å) | Fx (eV/Å) | Fy (eV/Å) | Fz (eV/Å) | work (eV) |
| --- | --- | --- | --- | --- | --- | --- | --- | --- | --- | --- |
| C1 | -0.12 | 2.09 | 2.63 | 0.03 | 2.04 | 2.76 | 3.47 | 0.71 | 2.50 | 0.40 |
| C2 | -0.47 | 1.32 | 1.75 | -0.55 | 1.51 | 1.85 | 3.18 | 5.35 | 7.34 | 0.75 |
| C3 | -1.24 | 0.96 | 0.79 | -1.21 | 0.86 | 0.72 | -6.25 | -5.98 | -8.46 | 0.50 |
| C4 | -0.35 | 0.61 | -0.39 | -0.25 | 0.66 | -0.45 | 3.21 | 1.36 | -1.31 | 0.23 |
| C5 | -1.05 | 0.12 | -1.65 | -0.96 | 0.14 | -1.69 | 0.78 | -1.52 | -1.40 | 0.05 |
| O6 | -2.15 | 0.40 | -2.04 | -2.05 | 0.43 | -2.08 | -0.72 | 0.55 | 0.35 | -0.03 |
| N7 | -0.21 | -0.81 | -2.36 | -0.08 | -0.73 | -2.32 | 2.62 | 5.35 | 10.84 | 0.60 |
| C8 | 1.05 | -0.86 | -1.62 | 1.05 | -1.02 | -1.59 | -0.15 | -4.75 | -2.03 | 0.35 |
| O9 | 1.89 | -1.70 | -1.96 | 1.94 | -1.75 | -1.94 | -0.08 | 1.38 | -0.36 | -0.04 |
| C10 | 1.09 | -0.38 | -0.22 | 0.93 | -0.31 | -0.25 | -8.43 | 0.10 | -1.76 | 0.70 |
| C11 | 0.70 | -1.51 | 0.78 | 0.75 | -1.36 | 0.82 | 0.57 | 2.63 | -1.74 | 0.18 |
| F12 | -0.40 | -2.25 | 0.22 | -0.39 | -2.10 | 0.54 | 1.93 | 1.41 | 1.81 | 0.41 |
| H13 | 0.65 | 2.57 | 3.43 | 0.52 | 2.51 | 3.57 | -2.51 | -1.36 | -2.31 | 0.04 |
| H14 | -2.15 | 1.41 | 0.24 | -2.04 | 1.47 | 0.37 | 1.45 | 0.77 | 1.64 | 0.21 |
| H15 | -1.72 | -0.01 | 1.00 | -1.63 | -0.10 | 1.03 | -0.07 | -0.19 | 0.47 | 0.01 |
| H16 | 0.08 | 1.66 | -0.61 | 0.15 | 1.64 | -0.73 | -0.40 | -1.62 | -0.37 | 0.02 |
| H17 | -0.23 | -1.15 | -3.20 | -0.29 | -1.17 | -3.20 | -0.64 | -2.49 | -6.75 | 0.04 |
| H18 | 1.86 | 0.24 | -0.06 | 1.87 | 0.21 | -0.05 | 3.06 | 1.86 | 1.22 | -0.01 |
| H19 | 0.62 | -0.83 | 1.67 | 0.62 | -0.90 | 1.80 | -1.25 | -1.75 | -0.04 | 0.06 |
| H20 | 1.63 | -2.02 | 0.84 | 1.59 | -2.04 | 0.83 | 0.22 | -1.81 | 0.38 | 0.01 |

Sum of the work: 4.49 eV. Energy above the relaxed shape: 4.69 eV

CC(=O)O/N=C/C(F)F:

| atom | x (Å) | y (Å) | z (Å) | x0 (Å) | y0 (Å) | z0 (Å) | Fx (eV/Å) | Fy (eV/Å) | Fz (eV/Å) | work (eV) |
| --- | --- | --- | --- | --- | --- | --- | --- | --- | --- | --- |
| C1 | -0.03 | 1.22 | 2.72 | 0.06 | 1.22 | 2.70 | 4.84 | -1.18 | 0.93 | 0.21 |
| C2 | 0.17 | 1.27 | 1.27 | 0.15 | 1.33 | 1.21 | 0.12 | 4.51 | -5.15 | 0.29 |
| O3 | 0.36 | 2.34 | 0.55 | 0.34 | 2.32 | 0.57 | -0.71 | -4.88 | 3.72 | 0.09 |
| O4 | 0.03 | 0.03 | 0.64 | -0.02 | 0.07 | 0.67 | 0.19 | 1.27 | 1.83 | 0.05 |
| N5 | 0.08 | 0.13 | -0.74 | 0.05 | 0.08 | -0.73 | -0.85 | -5.40 | -1.34 | 0.14 |
| C6 | -0.12 | -1.18 | -1.16 | -0.12 | -1.10 | -1.17 | 0.79 | 6.33 | -0.67 | 0.26 |
| C7 | -0.10 | -1.26 | -2.68 | -0.07 | -1.26 | -2.65 | 1.82 | 0.09 | 1.56 | 0.05 |
| F8 | 0.92 | -2.13 | -2.97 | 0.92 | -2.14 | -2.97 | 0.24 | -0.15 | -0.41 | 0.00 |
| F9 | -1.20 | -1.81 | -3.12 | -1.23 | -1.80 | -3.08 | -1.70 | -0.61 | -0.82 | 0.01 |
| H10 | -0.94 | 0.87 | 3.04 | -0.92 | 0.83 | 2.98 | -1.95 | -0.92 | 0.43 | -0.01 |
| H11 | 0.20 | 2.18 | 3.15 | 0.21 | 2.20 | 3.14 | -0.15 | 0.27 | -0.11 | 0.00 |
| H12 | 0.85 | 0.49 | 3.12 | 0.81 | 0.52 | 3.07 | -2.27 | 1.51 | -0.75 | 0.09 |
| H13 | -0.24 | -2.01 | -0.51 | -0.29 | -1.96 | -0.54 | -0.11 | -0.60 | 0.39 | -0.02 |
| H14 | 0.12 | -0.31 | -3.18 | 0.11 | -0.32 | -3.17 | -0.25 | -0.23 | 0.40 | 0.00 |

Sum of the work: 1.15 eV. Energy above the relaxed shape: 1.28 eV

F/C=C\[C@@H]1C[C@@H]1C(F)(F)F:

| atom | x (Å) | y (Å) | z (Å) | x0 (Å) | y0 (Å) | z0 (Å) | Fx (eV/Å) | Fy (eV/Å) | Fz (eV/Å) | work (eV) |
| --- | --- | --- | --- | --- | --- | --- | --- | --- | --- | --- |
| F1 | 0.51 | 2.78 | -1.67 | 0.46 | 2.75 | -1.68 | -1.62 | 0.11 | -1.25 | 0.05 |
| C2 | 1.20 | 2.07 | -0.82 | 1.24 | 2.15 | -0.76 | 6.44 | 6.29 | -1.61 | 0.33 |
| C3 | 0.82 | 1.23 | 0.02 | 0.80 | 1.13 | -0.04 | -2.33 | -6.30 | 3.28 | 0.24 |
| C4 | -0.58 | 0.63 | -0.19 | -0.55 | 0.56 | -0.18 | 0.73 | -0.77 | 1.48 | 0.05 |
| C5 | -1.20 | -0.12 | 1.00 | -1.25 | -0.05 | 1.01 | -5.43 | 2.96 | -0.89 | 0.23 |
| C6 | -0.78 | -0.87 | -0.13 | -0.82 | -0.93 | -0.13 | -1.25 | -4.12 | -0.82 | 0.15 |
| C7 | 0.26 | -1.97 | 0.24 | 0.27 | -1.92 | 0.06 | 2.97 | 2.36 | -5.94 | 0.61 |
| F8 | -0.22 | -3.19 | 0.32 | -0.23 | -3.13 | 0.35 | 0.37 | 0.82 | 2.19 | 0.06 |
| F9 | 0.97 | -2.10 | -1.06 | 1.01 | -2.06 | -1.04 | -0.54 | 0.25 | 2.20 | 0.02 |
| F10 | 1.34 | -1.50 | 1.07 | 1.11 | -1.60 | 1.06 | -3.15 | -2.12 | -0.85 | 0.47 |
| H11 | 2.23 | 2.59 | -0.70 | 2.21 | 2.61 | -0.69 | -1.72 | -1.40 | -0.38 | 0.00 |
| H12 | 1.63 | 0.69 | 0.69 | 1.50 | 0.71 | 0.67 | -2.15 | 1.36 | -1.40 | 0.17 |
| H13 | -1.35 | 1.08 | -0.86 | -1.18 | 1.09 | -0.87 | 1.09 | 0.03 | 0.42 | 0.09 |
| H14 | -0.72 | -0.11 | 1.89 | -0.68 | -0.13 | 1.92 | 2.12 | -0.20 | 2.63 | 0.08 |
| H15 | -2.33 | 0.09 | 1.21 | -2.31 | 0.13 | 1.13 | 1.95 | -0.53 | -0.61 | 0.03 |
| H16 | -1.66 | -1.37 | -0.80 | -1.58 | -1.30 | -0.80 | 2.51 | 1.27 | 1.55 | 0.14 |

Sum of the work: 2.72 eV. Energy above the relaxed shape: 2.88 eV